## Bonds broken and formed, calculated (gas phase, 298.15 K, bond dissociation enthalpies in kJ/mol, ±1.9 kJ/mol)

CC(O)S(C)(=O)=O + N → CN + CS(=O)(=O)CO: ΔH 67 kJ/mol
  broken: C-C in CC(O)S(C)(=O)=O 363, N-H in N 449
  formed: C-N in CN 352, C-H in CS(=O)(=O)CO 393